Enthalpies of homolysis, calculated (gas phase, 298.15 K, some bonds left out, machine-learned potential, ±0.02 eV)

**O=C1CC(C2CC2)CN1C1CC1**

bond: radicals formed; enthalpy of homolysis (eV)
C-H: O=C1CC(C2CC2)CN1C1[CH]C1 + hydrogen atom ([H]); 4.752
C-H: O=C1CC(C2[CH]C2)CN1C1CC1 + hydrogen atom ([H]); 4.724
C-H: O=C1CC([C]2CC2)CN1C1CC1 + hydrogen atom ([H]); 4.623
C-N: O=C1CC(C2CC2)C[N]1 + [CH]1CC1; 4.458
C-H: O=C1CC(C2CC2)CN1[C]1CC1 + hydrogen atom ([H]); 4.388
C-C: O=C1C[CH]CN1C1CC1 + [CH]1CC1; 4.219
C-H: O=C1[CH]C(C2CC2)CN1C1CC1 + hydrogen atom ([H]); 4.139
C-H: O=C1C[C](C2CC2)CN1C1CC1 + hydrogen atom ([H]); 4.119
C-H: O=C1CC(C2CC2)[CH]N1C1CC1 + hydrogen atom ([H]); 4.038

**C[SiH2]N(C)C**

C-H: [CH2][SiH2]N(C)C + hydrogen atom ([H]); 4.387
N-Si: C[SiH2] + C[N]C; 4.052
C-H: [CH2]N(C)[SiH2]C + hydrogen atom ([H]); 3.954
Si-H: C[SiH]N(C)C + hydrogen atom ([H]); 3.936
C-Si: methyl radical ([CH3]) + CN(C)[SiH2]; 3.804
C-N: C[N][SiH2]C + methyl radical ([CH3]); 3.678

**CC(=O)OCC(C)C(C)=O**

C-H: [CH2]C(COC(C)=O)C(C)=O + hydrogen atom ([H]); 4.424
C-O: acetyl radical (C[C]=O) + CC(=O)C(C)C[O]; 4.354
C-H: [CH2]C(=O)OCC(C)C(C)=O + hydrogen atom ([H]); 4.286
C-H: CC(=O)O[CH]C(C)C(C)=O + hydrogen atom ([H]); 4.268
C-H: [CH2]C(=O)C(C)COC(C)=O + hydrogen atom ([H]); 4.174
C-C: methyl radical ([CH3]) + CC(=O)C(C)CO[C]=O; 4.111
C-H: C[C](COC(C)=O)C(C)=O + hydrogen atom ([H]); 3.921
C-O: CC([O])=O + [CH2]C(C)C(C)=O; 3.912
C-C: CC(=O)OCC(C)[C]=O + methyl radical ([CH3]); 3.685
C-C: CC(=O)[CH]COC(C)=O + methyl radical ([CH3]); 3.601
C-C: C[CH]COC(C)=O + acetyl radical (C[C]=O); 3.576
C-C: [CH2]OC(C)=O + C[CH]C(C)=O; 3.472

**CSc1cccc(C(=O)CCO)c1**

C-H: CSc1[c]c(C(=O)CCO)ccc1 + hydrogen atom ([H]); 4.900
C-H: CSc1c[c]cc(C(=O)CCO)c1 + hydrogen atom ([H]); 4.898
C-H: CSc1[c]ccc(C(=O)CCO)c1 + hydrogen atom ([H]); 4.896
C-H: CSc1cc[c]c(C(=O)CCO)c1 + hydrogen atom ([H]); 4.884
O-H: CSc1cccc(C(=O)CC[O])c1 + hydrogen atom ([H]); 4.687
C-C: CSc1c[c]ccc1 + O=[C]CCO; 4.315
C-H: CSc1cccc(C(=O)C[CH]O)c1 + hydrogen atom ([H]); 4.198
C-O: [CH2]CC(=O)c1cccc(SC)c1 + hydroxyl radical ([OH]); 4.180
C-H: [CH2]Sc1cccc(C(=O)CCO)c1 + hydrogen atom ([H]); 4.105
C-H: CSc1cccc(C(=O)[CH]CO)c1 + hydrogen atom ([H]); 4.076
C-C: CSc1cccc([C]=O)c1 + [CH2]CO; 3.772
C-S: C[S] + O=C(CCO)c1c[c]ccc1; 3.770
C-C: [CH2]C(=O)c1cccc(SC)c1 + [CH2]O; 3.624
C-S: methyl radical ([CH3]) + O=C(CCO)c1cccc([S])c1; 2.969

**NC(=O)CCOC=O**

N-H: [NH]C(=O)CCOC=O + hydrogen atom ([H]); 4.878
C-H: NC(=O)C[CH]OC=O + hydrogen atom ([H]); 4.322
C-N: amino radical ([NH2]) + O=[C]CCOC=O; 4.318
C-O: NC(=O)CC[O] + formyl radical ([CH]=O); 4.307
C-H: NC(=O)CCO[C]=O + hydrogen atom ([H]); 4.301
C-H: NC(=O)[CH]COC=O + hydrogen atom ([H]); 4.166
C-O: [CH2]CC(N)=O + [O]C=O; 3.990
C-C: N[C]=O + [CH2]COC=O; 3.819
C-C: [CH2]C(N)=O + [CH2]OC=O; 3.751

**COC(=O)C(=S)CCCl**

C-H: [CH2]OC(=O)C(=S)CCCl + hydrogen atom ([H]); 4.310
C-H: COC(=O)C(=S)C[CH]Cl + hydrogen atom ([H]); 4.204
C-Cl: [CH2]CC(=S)C(=O)OC + chlorine atom ([Cl]); 3.645
C-C: COC(=O)[C]=S + [CH2]CCl; 3.548
C-C: CO[C]=O + S=[C]CCCl; 3.538
C-H: COC(=O)C(=S)[CH]CCl + hydrogen atom ([H]); 3.511
C-O: methoxy radical (C[O]) + O=[C]C(=S)CCCl; 3.407
C-C: [CH2]C(=S)C(=O)OC + [CH2]Cl; 2.951

**OCCN=CC=COc1ccccc1**

C-H: OCCN=C[C]=COc1ccccc1 + hydrogen atom ([H]); 4.991
C-H: OCCN=CC=COc1cc[c]cc1 + hydrogen atom ([H]); 4.930
C-H: OCCN=CC=COc1[c]cccc1 + hydrogen atom ([H]); 4.897
C-H: OCCN=CC=COc1c[c]ccc1 + hydrogen atom ([H]); 4.892
C-H: OCCN=CC=[C]Oc1ccccc1 + hydrogen atom ([H]); 4.727
C-C: [CH]=NCCO + [CH]=COc1ccccc1; 4.712
O-H: [O]CCN=CC=COc1ccccc1 + hydrogen atom ([H]); 4.646
C-H: OCCN=[C]C=COc1ccccc1 + hydrogen atom ([H]); 4.235
C-O: hydroxyl radical ([OH]) + [CH2]CN=CC=COc1ccccc1; 4.184
C-H: O[CH]CN=CC=COc1ccccc1 + hydrogen atom ([H]); 4.117
C-O: [CH]=CC=NCCO + phenoxy radical ([O]c1ccccc1); 3.508
C-H: OC[CH]N=CC=COc1ccccc1 + hydrogen atom ([H]); 3.453
C-N: [CH2]CO + [N]=CC=COc1ccccc1; 3.421
C-O: [O]C=CC=NCCO + phenyl radical ([c]1ccccc1); 3.247
C-C: [CH2]O + [CH2]N=CC=COc1ccccc1; 3.077

**COC[Si](C)(C)C**

C-H: [CH2][Si](C)(C)COC + hydrogen atom ([H]); 4.383
C-H: [CH2]OC[Si](C)(C)C + hydrogen atom ([H]); 4.165
C-Si: COC[Si](C)C + methyl radical ([CH3]); 4.029
C-H: CO[CH][Si](C)(C)C + hydrogen atom ([H]); 3.915
C-Si: [CH2]OC + C[Si](C)C; 3.628
C-O: methoxy radical (C[O]) + [CH2][Si](C)(C)C; 3.447
C-O: methyl radical ([CH3]) + C[Si](C)(C)C[O]; 3.213